Relaxed molecules, computed positions (Å). Atoms in the order of the SMILES, hydrogens last

atom x y z
C1 3.82 -1.68 1.87
C2 2.55 -1.39 1.23
C3 1.49 -1.15 0.70
C4 0.25 -0.86 0.08
C5 -0.49 -1.58 -0.85
C6 -1.68 -0.86 -1.11
C7 -1.62 0.28 -0.34
S8 -2.70 1.66 -0.10
C9 -2.22 2.58 -1.56
O10 -2.11 2.39 1.06
N11 -0.46 0.27 0.38
H12 4.02 -0.97 2.67
H13 4.64 -1.62 1.16
H14 3.81 -2.69 2.30
H15 -0.19 -2.52 -1.28
H16 -2.47 -1.13 -1.78
H17 -2.48 2.00 -2.44
H18 -1.15 2.77 -1.51
H19 -2.77 3.52 -1.54
H20 -0.24 0.98 1.06

Bonds of each atom but hydrogen, with their lengths:
C1: C2 1.45, H12 1.09, H13 1.09, H14 1.10
C2: C1 1.45, C3 1.21
C3: C2 1.21, C4 1.42
C4: C3 1.42, C5 1.39, N11 1.37
C5: C4 1.39, C6 1.41, H15 1.08
C6: C5 1.41, C7 1.38, H16 1.07
C7: C6 1.38, S8 1.77, N11 1.37
S8: C7 1.77, C9 1.79, O10 1.49
C9: S8 1.79, H17 1.09, H18 1.09, H19 1.09
O10: S8 1.49
N11: C4 1.37, C7 1.37, H20 1.01

Double bond: S8=O10
Triple bond: C2#C3
Aromatic bonds: C4:C5, C4:N11, C5:C6, C6:C7, C7:N11

SMILES: CC#Cc1ccc([S@](C)=O)[nH]1


atom x y z
C1 -1.84 -1.99 -4.01
C2 -1.66 -1.80 -2.53
O3 -1.40 -2.74 -1.80
C4 -1.81 -0.39 -2.00
C5 -1.29 -0.24 -0.58
O6 -2.00 -1.07 0.32
C7 -1.46 1.19 -0.09
O8 -0.71 2.01 -0.97
C9 -1.03 1.37 1.37
C10 0.39 0.95 1.64
C11 0.67 -0.34 2.10
C12 1.98 -0.74 2.34
C13 3.00 0.16 2.10
N14 4.39 -0.25 2.36
O15 4.57 -1.39 2.76
O16 5.27 0.56 2.14
C17 2.76 1.45 1.64
C18 1.45 1.83 1.41
H19 -2.74 -1.47 -4.35
H20 -1.89 -3.04 -4.25
H21 -1.00 -1.54 -4.53
H22 -2.87 -0.14 -2.04
H23 -1.30 0.30 -2.67
H24 -0.22 -0.48 -0.56
H25 -1.89 -1.96 -0.02
H26 -2.53 1.44 -0.15
H27 -0.89 2.92 -0.77
H28 -1.16 2.42 1.63
H29 -1.71 0.79 1.99
H30 -0.14 -1.03 2.27
H31 2.21 -1.73 2.70
H32 3.59 2.12 1.47
H33 1.24 2.83 1.06

Bonds of each atom but hydrogen, with their lengths:
C1: C2 1.50, H19 1.09, H20 1.08, H21 1.09
C2: C1 1.50, O3 1.22, C4 1.51
O3: C2 1.22
C4: C2 1.51, C5 1.52, H22 1.09, H23 1.09
C5: C4 1.52, O6 1.42, C7 1.52, H24 1.10
O6: C5 1.42, H25 0.96
C7: C5 1.52, O8 1.42, C9 1.53, H26 1.10
O8: C7 1.42, H27 0.95
C9: C7 1.53, C10 1.51, H28 1.09, H29 1.09
C10: C9 1.51, C11 1.40, C18 1.40
C11: C10 1.40, C12 1.39, H30 1.08
C12: C11 1.39, C13 1.38, H31 1.08
C13: C12 1.38, N14 1.47, C17 1.39
N14: C13 1.47, O15 1.22, O16 1.22
O15: N14 1.22
O16: N14 1.22
C17: C13 1.39, C18 1.38, H32 1.08
C18: C10 1.40, C17 1.38, H33 1.08

Double bonds: C2=O3, N14=O15
Aromatic bonds: C10:C11, C10:C18, C11:C12, C12:C13, C13:C17, C17:C18

SMILES: CC(=O)C[C@H](O)[C@H](O)Cc1ccc([N+](=O)[O-])cc1


atom x y z
C1 -0.50 -1.80 2.43
C2 -0.92 -0.61 2.85
C3 -1.13 0.55 1.93
S4 -0.02 1.95 2.32
S5 1.85 1.20 2.09
C6 2.20 1.50 0.32
C7 1.25 0.80 -0.59
C8 1.32 -0.58 -0.78
C9 0.38 -1.25 -1.56
C10 -0.65 -0.54 -2.18
N11 -1.63 -1.22 -2.91
C12 -0.72 0.84 -2.00
C13 0.23 1.50 -1.22
H14 -0.34 -2.62 3.12
H15 -0.29 -1.98 1.38
H16 -1.10 -0.43 3.90
H17 -2.12 0.99 2.07
H18 -1.01 0.26 0.89
H19 3.23 1.13 0.21
H20 2.20 2.57 0.15
H21 2.10 -1.15 -0.29
H22 0.45 -2.32 -1.68
H23 -2.09 -0.65 -3.60
H24 -1.33 -2.10 -3.29
H25 -1.51 1.40 -2.47
H26 0.15 2.57 -1.09

Bonds of each atom but hydrogen, with their lengths:
C1: C2 1.33, H14 1.08, H15 1.09
C2: C1 1.33, C3 1.50, H16 1.08
C3: C2 1.50, S4 1.83, H17 1.09, H18 1.09
S4: C3 1.83, S5 2.03
S5: S4 2.03, C6 1.83
C6: S5 1.83, C7 1.49, H19 1.10, H20 1.08
C7: C6 1.49, C8 1.39, C13 1.39
C8: C7 1.39, C9 1.39, H21 1.08
C9: C8 1.39, C10 1.40, H22 1.08
C10: C9 1.40, N11 1.40, C12 1.39
N11: C10 1.40, H23 1.01, H24 1.00
C12: C10 1.39, C13 1.40, H25 1.08
C13: C7 1.39, C12 1.40, H26 1.08

Double bond: C1=C2
Aromatic bonds: C7:C8, C7:C13, C8:C9, C9:C10, C10:C12, C12:C13

SMILES: C=CCSSCc1ccc(N)cc1